Computed positions (Å) and forces (kJ/mol/Å, ±0.9), distorted molecules. Atoms in the order of the SMILES, hydrogens last

**COC(=O)/C=C/C(=O)OCC(C)=O**

Energy above the relaxed shape: 148.3 kJ/mol

atom,x (Å),y (Å),z (Å),Fx (kJ/mol/Å),Fy (kJ/mol/Å),Fz (kJ/mol/Å)
C1,-1.494,0.198,-5.167,-571.7,-47.3,80.1
O2,-1.600,0.385,-3.656,-163.1,2.9,-407.5
C3,-0.687,-0.299,-3.064,345.2,-48.1,-122.5
O4,0.281,-0.822,-3.620,-130.3,-0.4,42.9
C5,-0.809,-0.137,-1.670,-151.3,53.1,259.8
C6,0.057,-0.624,-0.819,115.4,-24.1,185.3
C7,-0.090,-0.428,0.685,405.1,-218.9,-337.1
O8,-0.957,0.101,1.212,-424.9,238.2,241.9
O9,0.975,-0.957,1.346,-26.3,-67.3,-172.7
C10,0.865,-0.838,2.709,474.2,247.3,-33.7
C11,1.187,0.623,3.103,150.5,83.6,-10.6
C12,1.103,0.964,4.584,-125.7,-328.9,-72.2
O13,1.657,1.422,2.297,-96.3,-117.2,80.6
H14,-0.670,0.630,-5.537,295.8,137.0,-93.6
H15,-1.625,-0.847,-5.517,53.4,45.3,90.2
H16,-2.451,0.714,-5.627,188.2,-61.0,127.5
H17,-1.643,0.418,-1.241,-2.3,-14.0,-39.5
H18,0.949,-1.096,-1.157,42.7,-48.4,-17.1
H19,1.700,-1.412,3.136,-41.8,-5.4,-2.1
H20,-0.012,-1.124,3.053,-401.4,-140.1,169.4
H21,0.025,0.995,4.780,20.3,-16.6,50.3
H22,1.506,1.873,4.761,121.6,280.1,39.9
H23,1.633,0.204,5.219,-77.2,50.1,-59.3

**C=C(C)/C=C\C(=C)CC**

Energy above the relaxed shape: 466.4 kJ/mol

atom,x (Å),y (Å),z (Å),Fx (kJ/mol/Å),Fy (kJ/mol/Å),Fz (kJ/mol/Å)
C1,-0.980,-2.987,1.261,78.6,-521.3,181.7
C2,-0.657,-1.812,0.936,131.3,387.2,-399.0
C3,-0.873,-0.597,1.750,434.7,205.4,-162.0
C4,-0.123,-1.777,-0.456,-96.5,1068.3,33.7
C5,0.179,-0.551,-1.263,-271.1,-348.0,620.3
C6,-0.153,0.843,-1.086,78.9,59.7,-95.6
C7,-1.397,1.189,-0.966,-329.7,274.7,126.1
C8,0.928,1.889,-1.376,-212.0,41.2,553.3
C9,1.895,1.773,-0.169,-1087.8,-427.4,288.8
H10,-1.087,-3.092,2.282,-120.2,-80.0,205.1
H11,-0.542,-3.883,0.786,-88.5,59.2,-25.4
H12,-1.649,-0.014,1.405,-161.6,119.7,-96.8
H13,0.117,0.164,1.671,-240.9,-199.7,0.0
H14,-1.004,-0.689,2.761,-32.1,-104.6,239.8
H15,0.295,-2.533,-0.869,205.6,-525.3,-224.2
H16,0.601,-0.713,-2.128,247.1,-126.2,-429.3
H17,-2.283,0.639,-0.908,-47.2,-229.6,1.2
H18,-1.880,2.169,-0.742,164.0,28.3,-64.3
H19,0.482,2.947,-1.285,70.2,-165.0,-94.3
H20,1.411,1.585,-2.199,159.3,-27.9,-331.2
H21,2.285,0.864,0.098,58.3,-258.9,-5.6
H22,1.305,2.085,0.827,107.5,-44.0,-206.5
H23,2.568,2.337,-0.255,952.1,814.1,-115.7